Calculated positions (Å), relaxed molecules. Atoms in the order of the SMILES, hydrogens last

26
C10H14O2
C 2.22 -1.48 -3.33
C 2.23 -1.60 -1.99
C 3.24 -2.46 -1.29
C 1.24 -0.88 -1.19
C 1.19 -0.96 0.15
O 0.32 -0.34 0.98
C -0.65 0.48 0.36
C -1.53 1.09 1.40
C -1.39 0.86 2.71
C -2.59 1.99 0.86
C -3.55 2.67 1.80
O -2.66 2.15 -0.35
H 2.94 -2.00 -3.94
H 1.49 -0.86 -3.83
H 3.84 -1.88 -0.60
H 3.90 -2.93 -2.02
H 2.75 -3.25 -0.72
H 0.53 -0.27 -1.73
H 1.89 -1.56 0.72
H -0.16 1.27 -0.22
H -1.25 -0.10 -0.34
H -2.05 1.32 3.43
H -0.61 0.21 3.07
H -4.10 1.93 2.38
H -3.01 3.31 2.50
H -4.24 3.27 1.21

Bonds of each atom but hydrogen, with their lengths:
C1: C2 1.35, H13 1.08, H14 1.08
C2: C1 1.35, C3 1.50, C4 1.46
C3: C2 1.50, H15 1.08, H16 1.09, H17 1.09
C4: C2 1.46, C5 1.34, H18 1.08
C5: C4 1.34, O6 1.35, H19 1.08
O6: C5 1.35, C7 1.41
C7: O6 1.41, C8 1.49, H20 1.10, H21 1.09
C8: C7 1.49, C9 1.34, C10 1.49
C9: C8 1.34, H22 1.08, H23 1.08
C10: C8 1.49, C11 1.51, O12 1.22
C11: C10 1.51, H24 1.09, H25 1.09, H26 1.09
O12: C10 1.22

Double bonds: C1=C2, C4=C5, C8=C9, C10=O12

SMILES: C=C(C)/C=C/OCC(=C)C(C)=O

---

21
C6H11NO2S
C -2.75 0.89 -0.07
C -1.79 1.40 0.70
O -0.44 1.27 0.54
C 0.02 0.71 -0.67
C 0.12 -0.77 -0.68
C -0.16 -1.52 0.39
N 0.04 -2.89 0.48
S 1.66 1.52 -0.97
C 2.49 0.87 0.48
O 2.22 0.81 -2.15
H -2.55 0.27 -0.93
H -3.78 1.10 0.18
H -2.01 2.00 1.57
H -0.58 1.08 -1.51
H 0.49 -1.20 -1.60
H -0.52 -1.06 1.30
H 0.18 -3.37 -0.39
H -0.60 -3.38 1.08
H 2.48 -0.22 0.43
H 1.97 1.23 1.37
H 3.51 1.25 0.44

Bonds of each atom but hydrogen, with their lengths:
C1: C2 1.33, H11 1.08, H12 1.08
C2: C1 1.33, O3 1.37, H13 1.08
O3: C2 1.37, C4 1.41
C4: O3 1.41, C5 1.48, S8 1.85, H14 1.10
C5: C4 1.48, C6 1.34, H15 1.08
C6: C5 1.34, N7 1.39, H16 1.08
N7: C6 1.39, H17 1.00, H18 1.00
S8: C4 1.85, C9 1.79, O10 1.49
C9: S8 1.79, H19 1.09, H20 1.09, H21 1.09
O10: S8 1.49

Double bonds: C1=C2, C5=C6, S8=O10

SMILES: C=CO[C@H](/C=C/N)[S@@](C)=O